# Acidities of COC(=O)C(C)(C)CO, calculated (isolated molecules, 298.15 K, machine-learned potential, ±0.5 kcal/mol)

{"ion_formed": "COC(=O)C(C)(C)C[O-]", "atom": "O", "deprotonation_enthalpy_kcal_per_mol": 369.7}